**Bond strengths (computed, isolated molecules, 298.15 K, ±2 kJ/mol)**

Cc1ccc(C(=O)CC(=O)C2CCC2)cc1

bond: radicals formed | bond dissociation enthalpy (kJ/mol)
C-C: [CH2]C(=O)c1ccc(C)cc1 + O=[C]C1CCC1 | 329.2
C-C: Cc1ccc([C]=O)cc1 + [CH2]C(=O)C1CCC1 | 329.3
C-C: Cc1ccc(C(=O)C[C]=O)cc1 + [CH]1CCC1 | 364.5
C-H: [CH2]c1ccc(C(=O)CC(=O)C2CCC2)cc1 + [H] (hydrogen atom) | 373.4
C-H: Cc1ccc(C(=O)CC(=O)[C]2CCC2)cc1 + [H] (hydrogen atom) | 376.4
C-H: Cc1ccc(C(=O)[CH]C(=O)C2CCC2)cc1 + [H] (hydrogen atom) | 389.3
C-H: Cc1ccc(C(=O)CC(=O)C2C[CH]C2)cc1 + [H] (hydrogen atom) | 419.5
C-C: Cc1cc[c]cc1 + O=[C]CC(=O)C1CCC1 | 420.8
C-H: Cc1ccc(C(=O)CC(=O)C2[CH]CC2)cc1 + [H] (hydrogen atom) | 421.2
C-C: [CH3] (methyl radical) + O=C(CC(=O)C1CCC1)c1cc[c]cc1 | 434.5
C-H: Cc1c[c]c(C(=O)CC(=O)C2CCC2)cc1 + [H] (hydrogen atom) | 470.4
C-H: Cc1[c]cc(C(=O)CC(=O)C2CCC2)cc1 + [H] (hydrogen atom) | 471.2

NCC(=O)Nc1cccc(N)c1

C-C: [CH2]N + Nc1cccc(N[C]=O)c1 | 345.9
C-N: [NH2] (amino radical) + [CH2]C(=O)Nc1cccc(N)c1 | 353.2
C-N: NC[C]=O + [NH]c1cccc(N)c1 | 357.9
C-H: N[CH]C(=O)Nc1cccc(N)c1 + [H] (hydrogen atom) | 368.4
N-H: [NH]c1cccc(NC(=O)CN)c1 + [H] (hydrogen atom) | 382.0
N-H: NCC(=O)[N]c1cccc(N)c1 + [H] (hydrogen atom) | 410.6
N-H: [NH]CC(=O)Nc1cccc(N)c1 + [H] (hydrogen atom) | 417.9
C-N: NCC(=O)Nc1c[c]ccc1 + [NH2] (amino radical) | 437.4
C-H: NCC(=O)Nc1c[c]cc(N)c1 + [H] (hydrogen atom) | 471.0
C-N: [NH]C(=O)CN + Nc1c[c]ccc1 | 471.7
C-H: NCC(=O)Nc1cc[c]c(N)c1 + [H] (hydrogen atom) | 476.6
C-H: NCC(=O)Nc1[c]c(N)ccc1 + [H] (hydrogen atom) | 476.9
C-H: NCC(=O)Nc1[c]ccc(N)c1 + [H] (hydrogen atom) | 478.1

CCc1cccc(C(=O)CC(N)=O)c1

C-C: [CH3] (methyl radical) + [CH2]c1cccc(C(=O)CC(N)=O)c1 | 326.4
C-C: CCc1cccc([C]=O)c1 + [CH2]C(N)=O | 342.0
C-C: [CH2]C(=O)c1cccc(CC)c1 + N[C]=O | 346.2
C-H: C[CH]c1cccc(C(=O)CC(N)=O)c1 + [H] (hydrogen atom) | 365.6
C-H: CCc1cccc(C(=O)[CH]C(N)=O)c1 + [H] (hydrogen atom) | 382.2
C-C: CCc1c[c]ccc1 + NC(=O)C[C]=O | 417.1
C-H: [CH2]Cc1cccc(C(=O)CC(N)=O)c1 + [H] (hydrogen atom) | 426.4
C-N: CCc1cccc(C(=O)C[C]=O)c1 + [NH2] (amino radical) | 427.6
C-C: [CH2]C (ethyl radical) + NC(=O)CC(=O)c1c[c]ccc1 | 430.1
C-H: CCc1[c]c(C(=O)CC(N)=O)ccc1 + [H] (hydrogen atom) | 468.3
C-H: CCc1cc[c]c(C(=O)CC(N)=O)c1 + [H] (hydrogen atom) | 470.1
C-H: CCc1c[c]cc(C(=O)CC(N)=O)c1 + [H] (hydrogen atom) | 471.3
C-H: CCc1[c]ccc(C(=O)CC(N)=O)c1 + [H] (hydrogen atom) | 471.3
N-H: CCc1cccc(C(=O)CC([NH])=O)c1 + [H] (hydrogen atom) | 477.1

O=C(C[SiH3])C(=O)COC(F)(F)F

C-C: O=[C]C[SiH3] + O=[C]COC(F)(F)F | 310.1
C-C: O=[C]C(=O)C[SiH3] + [CH2]OC(F)(F)F | 336.0
C-Si: [CH2]C(=O)C(=O)COC(F)(F)F + [SiH3] | 339.5
C-C: O=[C]C(=O)COC(F)(F)F + [CH2][SiH3] | 348.6
C-O: [CH2]C(=O)C(=O)C[SiH3] + [O]C(F)(F)F | 363.2
C-H: O=C([CH]OC(F)(F)F)C(=O)C[SiH3] + [H] (hydrogen atom) | 367.8
Si-H: O=C(C[SiH2])C(=O)COC(F)(F)F + [H] (hydrogen atom) | 385.0
C-H: O=C([CH][SiH3])C(=O)COC(F)(F)F + [H] (hydrogen atom) | 392.7
C-O: [O]CC(=O)C(=O)C[SiH3] + F[C](F)F | 433.9
C-F: O=C(C[SiH3])C(=O)CO[C](F)F + [F] (fluorine atom) | 533.9